Computed bond dissociation enthalpy by substituent (gas phase, 298.15 K, ±2 kJ/mol):

| substituent | molecule | product | bond dissociation enthalpy (kJ/mol) |
| --- | --- | --- | --- |
| benzyl | CN(CC#N)C(=O)CCc1ccccc1 | [CH3] + N#CC[N]C(=O)CCc1ccccc1 | 372 |
| acetoxy | CC(=O)OCC(=O)N(C)CC#N | CC(=O)OCC(=O)[N]CC#N + [CH3] | 374 |
| methoxycarbonyl | COC(=O)CC(=O)N(C)CC#N | COC(=O)CC(=O)[N]CC#N + [CH3] | 376 |
| formyl | CN(CC#N)C(=O)CC=O | [CH3] + N#CC[N]C(=O)CC=O | 376 |
| methylthio | CSCC(=O)N(C)CC#N | CSCC(=O)[N]CC#N + [CH3] | 376 |
| acetyl | CC(=O)CC(=O)N(C)CC#N | CC(=O)CC(=O)[N]CC#N + [CH3] | 377 |
| tert-butyl | CN(CC#N)C(=O)CC(C)(C)C | [CH3] + CC(C)(C)CC(=O)[N]CC#N | 377 |
| carboxy | CN(CC#N)C(=O)CC(=O)O | [CH3] + N#CC[N]C(=O)CC(=O)O | 378 |
| cyclopropyl | CN(CC#N)C(=O)CC1CC1 | [CH3] + N#CC[N]C(=O)CC1CC1 | 378 |
| mercapto | CN(CC#N)C(=O)CS | [CH3] + N#CC[N]C(=O)CS | 379 |
| nitro | CN(CC#N)C(=O)C[N+](=O)[O-] | [CH3] + N#CC[N]C(=O)C[N+](=O)[O-] | 379 |
| methyl | CCC(=O)N(C)CC#N | CCC(=O)[N]CC#N + [CH3] | 379 |
| ethyl | CCCC(=O)N(C)CC#N | CCCC(=O)[N]CC#N + [CH3] | 379 |
| phenyl | CN(CC#N)C(=O)Cc1ccccc1 | [CH3] + N#CC[N]C(=O)Cc1ccccc1 | 380 |
| isopropyl | CC(C)CC(=O)N(C)CC#N | CC(C)CC(=O)[N]CC#N + [CH3] | 380 |
| H | CC(=O)N(C)CC#N | CC(=O)[N]CC#N + [CH3] | 380 |
| amino | CN(CC#N)C(=O)CN | [CH3] + N#CC[N]C(=O)CN | 380 |
| trifluoromethyl | CN(CC#N)C(=O)CC(F)(F)F | [CH3] + N#CC[N]C(=O)CC(F)(F)F | 381 |
| bromo | CN(CC#N)C(=O)CBr | [CH3] + N#CC[N]C(=O)CBr | 381 |
| vinyl | C=CCC(=O)N(C)CC#N | C=CCC(=O)[N]CC#N + [CH3] | 382 |
| aminomethyl | CN(CC#N)C(=O)CCN | [CH3] + N#CC[N]C(=O)CCN | 382 |
| chloro | CN(CC#N)C(=O)CCl | [CH3] + N#CC[N]C(=O)CCl | 382 |
| ethynyl | C#CCC(=O)N(C)CC#N | C#CCC(=O)[N]CC#N + [CH3] | 382 |
| 4-cyanophenyl | CN(CC#N)C(=O)Cc1ccc(C#N)cc1 | [CH3] + N#CC[N]C(=O)Cc1ccc(C#N)cc1 | 382 |
| methylsulfonyl | CN(CC#N)C(=O)CS(C)(=O)=O | [CH3] + CS(=O)(=O)CC(=O)[N]CC#N | 383 |
| fluoro | CN(CC#N)C(=O)CF | [CH3] + N#CC[N]C(=O)CF | 383 |
| methoxy | COCC(=O)N(C)CC#N | COCC(=O)[N]CC#N + [CH3] | 383 |
| oxiranyl | CN(CC#N)C(=O)CC1CO1 | [CH3] + N#CC[N]C(=O)CC1CO1 | 384 |
| dimethylamino | CN(C)CC(=O)N(C)CC#N | CN(C)CC(=O)[N]CC#N + [CH3] | 385 |
| hydroxymethyl | CN(CC#N)C(=O)CCO | [CH3] + N#CC[N]C(=O)CCO | 385 |
| cyano | CN(CC#N)C(=O)CC#N | [CH3] + N#CC[N]C(=O)CC#N | 386 |
| hydroxy | CN(CC#N)C(=O)CO | [CH3] + N#CC[N]C(=O)CO | 387 |
| acetamido | CC(=O)NCC(=O)N(C)CC#N | CC(=O)NCC(=O)[N]CC#N + [CH3] | 388 |
| carbamoyl | CN(CC#N)C(=O)CC(N)=O | [CH3] + N#CC[N]C(=O)CC(N)=O | 388 |

| substituent | molecule | product | bond dissociation enthalpy (kJ/mol) |
| --- | --- | --- | --- |
| trifluoromethoxy | O=C(COC(F)(F)F)C(=O)C[N+](=O)[O-] | O=[C]COC(F)(F)F + O=[C]C[N+](=O)[O-] | 308 |
| H | CC(=O)C(=O)C[N+](=O)[O-] | C[C]=O + O=[C]C[N+](=O)[O-] | 313 |
| cyclobutyl | O=C(CC1CCC1)C(=O)C[N+](=O)[O-] | O=[C]CC1CCC1 + O=[C]C[N+](=O)[O-] | 314 |
| 4-chlorophenyl | O=C(Cc1ccc(Cl)cc1)C(=O)C[N+](=O)[O-] | O=[C]Cc1ccc(Cl)cc1 + O=[C]C[N+](=O)[O-] | 315 |
| acetyl | CC(=O)CC(=O)C(=O)C[N+](=O)[O-] | CC(=O)C[C]=O + O=[C]C[N+](=O)[O-] | 317 |
| dimethylphosphino | CP(C)CC(=O)C(=O)C[N+](=O)[O-] | CP(C)C[C]=O + O=[C]C[N+](=O)[O-] | 317 |